Conformers (computed, gas phase, atoms numbered as in the SMILES, hydrogens last, from a machine-learned potential, ±0.1 kcal/mol)

C=C/C=C/OCC(=C)C(C)(C)C:

conformer: shape, ΔE (kcal/mol)
- 1: C1-C2-C3-C4 180°; C3-C4-O5-C6 0°; C4-O5-C6-C7 179°; O5-C6-C7-C8 124°; C6-C7-C9-C10 84°, 0.00
- 2: C1-C2-C3-C4 179°; C3-C4-O5-C6 4°; C4-O5-C6-C7 -80°; O5-C6-C7-C8 -12°; C6-C7-C9-C10 168°, 0.04
- 3: C1-C2-C3-C4 180°; C3-C4-O5-C6 -1°; C4-O5-C6-C7 -180°; O5-C6-C7-C8 4°; C6-C7-C9-C10 -56°, 0.18
- 4: C1-C2-C3-C4 180°; C3-C4-O5-C6 180°; C4-O5-C6-C7 -71°; O5-C6-C7-C8 125°; C6-C7-C9-C10 80°, 0.79
- 5: C1-C2-C3-C4 180°; C3-C4-O5-C6 178°; C4-O5-C6-C7 -75°; O5-C6-C7-C8 -13°; C6-C7-C9-C10 49°, 1.00

C=C/C=C\OCC(=C)C(C)(C)C:

- 1: C1-C2-C3-C4 180°; C3-C4-O5-C6 -174°; C4-O5-C6-C7 76°; O5-C6-C7-C8 12°; C6-C7-C9-C10 70°, 0.00
- 2: C1-C2-C3-C4 178°; C3-C4-O5-C6 170°; C4-O5-C6-C7 169°; O5-C6-C7-C8 125°; C6-C7-C9-C10 -157°, 0.60
- 3: C1-C2-C3-C4 -180°; C3-C4-O5-C6 165°; C4-O5-C6-C7 -178°; O5-C6-C7-C8 -126°; C6-C7-C9-C10 34°, 0.73
- 4: C1-C2-C3-C4 -179°; C3-C4-O5-C6 -173°; C4-O5-C6-C7 -174°; O5-C6-C7-C8 13°; C6-C7-C9-C10 -48°, 0.91
- 5: C1-C2-C3-C4 179°; C3-C4-O5-C6 164°; C4-O5-C6-C7 -179°; O5-C6-C7-C8 -96°; C6-C7-C9-C10 71°, 1.01